# Dissociation curves, calculated (isolated molecules, molecules kept rigid in the shapes that they have in contact, zero with the same shapes far apart, from a machine-learned potential, ±0.004 eV)

## C[C@@H](Br)CN and S, Br···S

distance (Å): interaction energy (eV)
3.66: -0.083
3.86: -0.129
4.06: -0.139
4.26: -0.132
4.46: -0.117
4.76: -0.092
5.06: -0.070
5.56: -0.042
6.06: -0.024
7.06: -0.008
8.06: -0.003
10.06: 0.000

## ClC/N=C/Br and CC, Br···C

3.56: -0.075
3.76: -0.111
3.96: -0.120
4.16: -0.115
4.36: -0.104
4.66: -0.086
4.96: -0.070
5.46: -0.049
5.96: -0.033
6.96: -0.015
7.96: -0.007
9.96: -0.002

## C=C(C)COC and N#Cc1ccccc1, O···C

2.83: -0.108
3.03: -0.208
3.23: -0.231
3.43: -0.218
3.63: -0.192
3.93: -0.148
4.23: -0.111
4.73: -0.066
5.23: -0.040
6.23: -0.015
7.23: -0.006
9.23: -0.001

## C1CCOC1 and S=C=S, O···S

2.63: -0.048
2.83: -0.113
3.03: -0.127
3.23: -0.119
3.43: -0.103
3.73: -0.077
4.03: -0.056
4.53: -0.033
5.03: -0.020
6.03: -0.007
7.03: -0.003
9.03: -0.001

## BrC1CCC1 and Br, Br···Br

3.55: -0.098
3.75: -0.164
3.95: -0.178
4.15: -0.168
4.35: -0.148
4.65: -0.115
4.95: -0.085
5.45: -0.051
5.95: -0.030
6.95: -0.011
7.95: -0.005
9.95: -0.001

## COC(C)(C)O and S, O···S

3.04: -0.070
3.24: -0.153
3.44: -0.171
3.64: -0.161
3.84: -0.140
4.14: -0.105
4.44: -0.076
4.94: -0.044
5.44: -0.026
6.44: -0.010
7.44: -0.005
9.44: -0.001